**Computed enthalpies of isomers of C13H11F2N5O4 (isolated molecules, 298.15 K, from a machine-learned potential, ±1 kcal/mol)**

{"isomer": "COC(=O)c1cc(NN)c(C(=O)Nc2cc(O)c(F)cn2)c(F)n1", "relative_enthalpy_kcal_per_mol": 0.0}
{"isomer": "Nc1ccc(OC(=O)n2cnnc2CCO)c2c(C(F)F)onc12", "relative_enthalpy_kcal_per_mol": 41.9}